**Conformers (computed, isolated molecules, atoms numbered as in the SMILES, hydrogens last, machine-learned potential, ±0.4 kJ/mol)**

CC(C)CC(=O)OCC(N)=O:

conformer	shape	relative energy (kJ/mol)
1	C1-C2-C4-C5 -68°; C2-C4-C5-O6 -20°; C4-C5-O7-C8 177°; C5-O7-C8-C9 178°; O7-C8-C9-N10 -1°	0.00
2	C1-C2-C4-C5 -175°; C2-C4-C5-O6 65°; C4-C5-O7-C8 178°; C5-O7-C8-C9 -168°; O7-C8-C9-N10 6°	1.38
3	C1-C2-C4-C5 63°; C2-C4-C5-O6 58°; C4-C5-O7-C8 176°; C5-O7-C8-C9 88°; O7-C8-C9-N10 -61°; hydrogen bond N10-H···O6 2.08 Å	1.60
4	C1-C2-C4-C5 -59°; C2-C4-C5-O6 112°; C4-C5-O7-C8 178°; C5-O7-C8-C9 -177°; O7-C8-C9-N10 0°	1.67
5	C1-C2-C4-C5 -65°; C2-C4-C5-O6 -36°; C4-C5-O7-C8 178°; C5-O7-C8-C9 93°; O7-C8-C9-N10 4°	1.85

CC(C)CC(=O)OCC=O:

conformer	shape	relative energy (kJ/mol)
1	C1-C2-C4-C5 174°; C2-C4-C5-O6 103°; C4-C5-O7-C8 173°; C5-O7-C8-C9 -75°; O7-C8-C9-O10 -1°	0.00
2	C1-C2-C4-C5 67°; C2-C4-C5-O6 20°; C4-C5-O7-C8 -172°; C5-O7-C8-C9 74°; O7-C8-C9-O10 1°	0.63
3	C1-C2-C4-C5 -57°; C2-C4-C5-O6 91°; C4-C5-O7-C8 176°; C5-O7-C8-C9 -74°; O7-C8-C9-O10 -2°	2.72
4	C1-C2-C4-C5 60°; C2-C4-C5-O6 12°; C4-C5-O7-C8 176°; C5-O7-C8-C9 -73°; O7-C8-C9-O10 -1°	6.06

CC(C)CC(=O)OCCCl:

conformer	shape	relative energy (kJ/mol)
1	C1-C2-C4-C5 -59°; C2-C4-C5-O6 111°; C4-C5-O7-C8 175°; C5-O7-C8-C9 -76°; O7-C8-C9-Cl10 -60°	0.00
2	C1-C2-C4-C5 64°; C2-C4-C5-O6 60°; C4-C5-O7-C8 179°; C5-O7-C8-C9 -77°; O7-C8-C9-Cl10 -62°	0.46
3	C1-C2-C4-C5 170°; C2-C4-C5-O6 -23°; C4-C5-O7-C8 176°; C5-O7-C8-C9 82°; O7-C8-C9-Cl10 173°	0.86
4	C1-C2-C4-C5 66°; C2-C4-C5-O6 31°; C4-C5-O7-C8 -178°; C5-O7-C8-C9 -78°; O7-C8-C9-Cl10 -63°	0.90
5	C1-C2-C4-C5 -170°; C2-C4-C5-O6 19°; C4-C5-O7-C8 -179°; C5-O7-C8-C9 81°; O7-C8-C9-Cl10 173°	1.13

CC(C)CC(=O)OCF:

conformer	shape	relative energy (kJ/mol)
1	C1-C2-C4-C5 -68°; C2-C4-C5-O6 -17°; C4-C5-O7-C8 175°; C5-O7-C8-F9 -84°	0.00
2	C1-C2-C4-C5 -170°; C2-C4-C5-O6 19°; C4-C5-O7-C8 179°; C5-O7-C8-F9 -84°	0.21
3	C1-C2-C4-C5 180°; C2-C4-C5-O6 -112°; C4-C5-O7-C8 -174°; C5-O7-C8-F9 84°	0.66
4	C1-C2-C4-C5 63°; C2-C4-C5-O6 -83°; C4-C5-O7-C8 -174°; C5-O7-C8-F9 83°	4.18
5	C1-C2-C4-C5 64°; C2-C4-C5-O6 -2°; C4-C5-O7-C8 -177°; C5-O7-C8-F9 83°	4.99